Electron affinities of radicals, computed (gas phase, 298.15 K, from a machine-learned potential, ±2 kJ/mol):

radical: anion | electron affinity (kJ/mol)
[CH2]C(=O)OC(=O)CCC(=O)O: [CH2-]C(=O)OC(=O)CCC(=O)O | 286.6
CC(=O)OC(=O)[CH]CC(=O)O: CC(=O)OC(=O)[CH-]CC(=O)O | 308.7
CC(=O)OC(=O)C[CH]C(=O)O: CC(=O)OC(=O)C[CH-]C(=O)O | 231.3
CC(=O)OC(=O)CCC([O])=O: CC(=O)OC(=O)CCC(=O)[O-] | 391.0
[CH2]C(=O)OC(=O)CCO: [CH2-]C(=O)OC(=O)CCO | 280.9
CC(=O)OC(=O)[CH]CO: CC(=O)OC(=O)[CH-]CO | 244.3
CC(=O)OC(=O)CC[O]: CC(=O)OC(=O)CC[O-] | 261.1
[CH2]C(=O)OC(=O)CF: [CH2-]C(=O)OC(=O)CF | 268.0
CC(=O)OC(=O)[CH]F: CC(=O)OC(=O)[CH-]F | 232.5
[CH2]C(=O)OC(=O)CN(C)C: [CH2-]C(=O)OC(=O)CN(C)C | 250.7
CC(=O)OC(=O)[CH]N(C)C: CC(=O)OC(=O)[CH-]N(C)C | 169.8
[CH2]C(=O)OC(=O)CS(C)(=O)=O: [CH2-]C(=O)OC(=O)CS(C)(=O)=O | 287.4
CC(=O)OC(=O)[CH]S(C)(=O)=O: CC(=O)OC(=O)[CH-]S(C)(=O)=O | 348.4
[CH2]S(=O)(=O)CC(=O)OC(C)=O: [CH2-]S(=O)(=O)CC(=O)OC(C)=O | 274.1
[CH2]C(=O)OC(=O)Cc1ccc(C(F)(F)F)cc1: [CH2-]C(=O)OC(=O)Cc1ccc(C(F)(F)F)cc1 | 270.5
CC(=O)OC(=O)[CH]c1ccc(C(F)(F)F)cc1: CC(=O)OC(=O)[CH-]c1ccc(C(F)(F)F)cc1 | 277.1